Distorted molecules, calculated forces (kJ/mol/Å, ±0.9) and positions (Å). Atoms in the order of the SMILES, hydrogens last

O=C(/C=C/[C@H](O)B(O)O)C(F)F

Energy above the relaxed shape: 769.3 kJ/mol

19
forces, positions
O -67.6 124.6 -145.4 -1.927 -0.874 -1.772
C 289.9 -268.3 155.3 -1.043 -0.071 -2.020
C 107.1 -206.4 755.2 0.075 -0.015 -1.079
C -949.4 -6.4 -1191.4 0.074 -0.685 0.323
C 130.0 665.8 -368.1 0.896 -0.602 1.358
O 235.9 -1096.0 696.5 1.000 -1.600 2.030
B -322.1 879.0 770.3 0.373 0.310 2.333
O -206.7 920.6 -510.3 0.403 0.070 3.758
O 63.7 -357.2 -655.6 -0.088 1.786 2.290
C -323.2 -91.2 -205.0 -0.619 0.678 -3.271
F -264.9 177.5 173.8 0.606 0.181 -3.863
F 164.6 27.1 -76.3 -0.672 1.951 -2.786
H 70.6 124.8 -170.8 0.999 0.492 -0.989
H 304.3 113.1 93.6 -1.025 -1.285 0.300
H 258.8 64.9 -47.0 1.711 -0.021 1.047
H 35.9 -72.8 -60.3 1.377 -2.364 1.627
H 211.1 -951.5 218.3 0.567 -0.728 3.935
H 49.7 -27.8 525.5 -0.218 1.915 1.072
H 212.3 -20.0 42.0 -1.520 0.640 -4.006

C=CC[C@H](C=C)C[C@H](C=C)CC=C

Energy above the relaxed shape: 246.4 kJ/mol

33
forces, positions
C -1.0 0.4 0.2 0.805 -2.871 0.137
C -0.2 1.1 -2.1 1.093 -2.109 -0.917
C 1.4 -0.1 -0.7 0.101 -1.251 -1.639
C 0.7 1.6 -0.3 0.413 0.258 -1.566
C -2.7 -0.6 0.5 1.691 0.585 -2.281
C 2.6 -0.2 0.2 1.765 1.330 -3.383
C 1.4 -0.7 1.4 0.483 0.765 -0.121
C -4.2 8.8 2.0 -0.805 0.584 0.686
C -0.8 -2.7 -3.0 -1.941 1.317 0.039
C -0.8 -0.3 0.1 -3.083 0.756 -0.357
C 12.1 88.9 -127.9 -0.625 1.082 2.133
C 218.0 564.2 -808.6 0.351 0.268 2.925
C 494.2 -812.0 909.8 -0.205 -0.290 3.824
H -0.4 0.0 0.1 -0.199 -2.916 0.540
H 1.2 -1.3 1.4 1.560 -3.472 0.622
H -0.5 -0.2 0.3 2.113 -2.097 -1.288
H 0.0 0.6 1.2 0.074 -1.534 -2.694
H -0.6 -0.4 -0.1 -0.896 -1.433 -1.234
H -0.1 -0.3 0.4 -0.399 0.778 -2.079
H 1.2 0.0 -0.1 2.605 0.188 -1.851
H -1.0 0.3 -0.1 2.713 1.540 -3.859
H -0.6 0.1 -0.4 0.876 1.750 -3.835
H -0.2 0.1 -0.9 1.305 0.253 0.387
H -0.4 -0.7 -0.1 0.736 1.830 -0.138
H -0.3 0.0 -0.2 -1.059 -0.478 0.735
H 0.4 0.0 0.3 -1.799 2.386 -0.099
H -0.6 0.2 0.2 -3.872 1.338 -0.809
H 0.1 0.2 -0.2 -3.255 -0.306 -0.236
H -6.3 9.1 -6.0 -0.300 2.127 2.099
H 4.3 2.6 -4.6 -1.593 1.062 2.635
H -13.9 -27.9 40.7 1.385 0.273 2.601
H -447.0 -8.6 150.9 -1.006 -0.494 4.344
H -256.0 178.0 -154.2 0.748 -1.048 4.523